Geometry and vibrations (calculated, gas phase, Å, at the energy minimum)

CC(C)[C@H]1C[C@@H]2CC[C@H](NC(=O)c3cnnc(N)c3)[C@H]2N1, C15H23N5O:

Harmonic vibrations (cm^-1): 20, 26, 33, 63, 72, 83, 94, 128, 149, 196, 210, 228, 237, 241, 259, 271, 291, 326, 340, 366, 388, 404, 410, 452, 466, 479, 496, 523, 542, 560, 592, 610, 618, 636, 660, 702, 756, 766, 776, 790, 844, 887, 896, 905, 908, 925, 926, 932, 940, 972, 982, 993, 1018, 1029, 1034, 1049, 1067, 1081, 1092, 1120, 1127, 1143, 1153, 1159, 1167, 1181, 1184, 1211, 1222, 1242, 1252, 1256, 1280, 1284, 1298, 1317, 1317, 1328, 1335, 1348, 1356, 1362, 1377, 1387, 1404, 1412, 1417, 1424, 1439, 1440, 1480, 1489, 1491, 1498, 1510, 1512, 1514, 1523, 1555, 1584, 1636, 1664, 1734, 2904, 2975, 3010, 3014, 3028, 3035, 3046, 3047, 3052, 3056, 3100, 3102, 3103, 3106, 3108, 3117, 3120, 3184, 3201, 3570, 3581, 3642, 3701
Zero-point energy: 997.0 kJ/mol
Entropy at 298.15 K (vibrations below 60 cm^-1 counted as 60): 604.4 J/(mol K)
Rotational constants (GHz): 0.622, 0.138, 0.118

44
CC(C)[C@H]1C[C@@H]2CC[C@H](NC(=O)c3cnnc(N)c3)[C@H]2N1
H 1.86 6.58 -0.19
C -0.28 -0.36 1.47
C -0.59 -0.92 0.09
H -0.63 -1.63 -2.69
H -1.47 -0.38 -0.29
C -1.30 -1.11 2.39
H -2.24 -3.08 2.05
C -0.15 3.42 1.13
C 0.11 1.98 0.79
H 0.75 -0.62 1.74
H 0.68 -0.25 -1.37
H 1.42 -1.65 -4.04
C -0.14 -2.13 -1.84
N 1.31 6.72 0.65
N 0.43 -1.11 -0.92
H 1.04 -4.45 -0.77
H -0.78 -1.60 3.21
C 0.96 -3.03 -2.42
H -2.95 -1.78 1.10
C -2.01 -2.17 1.50
H 0.45 -3.74 -3.08
H 1.58 4.08 0.07
H -1.13 -3.96 -1.10
H -0.11 -2.84 0.81
H 0.92 7.64 0.75
C -0.99 -2.35 0.39
C 0.46 5.71 1.00
H -2.02 -0.42 2.83
H -0.91 1.41 2.44
H -2.01 3.20 2.25
N -0.47 1.08 1.60
C 0.72 4.37 0.66
C -1.23 -2.88 -1.01
C 1.93 -2.20 -3.25
H 2.19 -3.12 -0.66
O 0.81 1.68 -0.17
H 2.45 -1.49 -2.61
H 2.68 -2.84 -3.72
H 2.46 -4.44 -1.80
C -1.24 3.87 1.88
C 1.70 -3.81 -1.34
N -1.46 5.15 2.16
N -0.60 6.07 1.72
H -2.22 -2.60 -1.36

O=C(Oc1nc[nH]c1C(=O)Nc1conn1)c1nc[nH]n1, C9H6N8O4:

Harmonic vibrations (cm^-1): 29, 41, 49, 70, 76, 94, 101, 123, 177, 186, 197, 228, 282, 334, 348, 364, 368, 388, 493, 585, 591, 618, 634, 655, 677, 693, 701, 706, 711, 735, 764, 774, 782, 803, 814, 848, 859, 884, 901, 957, 988, 990, 1004, 1056, 1090, 1117, 1120, 1136, 1158, 1188, 1200, 1269, 1288, 1304, 1326, 1351, 1388, 1394, 1418, 1469, 1480, 1482, 1522, 1532, 1586, 1614, 1665, 1715, 1860, 3274, 3277, 3334, 3464, 3635, 3648
Zero-point energy: 472.4 kJ/mol
Entropy at 298.15 K (vibrations below 60 cm^-1 counted as 60): 551.8 J/(mol K)
Rotational constants (GHz): 0.364, 0.303, 0.170

27
O=C(Oc1nc[nH]c1C(=O)Nc1conn1)c1nc[nH]n1
H -1.24 -3.84 1.18
C 0.84 -0.42 -2.32
N -0.31 2.41 1.76
O 0.36 -0.99 -3.24
N -0.30 0.10 1.19
H -0.12 -5.20 -0.67
C 1.18 3.08 -2.61
C -0.73 1.13 2.00
O -1.62 2.45 3.48
H -2.11 0.43 3.62
N 1.13 1.92 -3.24
O -1.53 -1.50 2.23
C 1.07 1.04 -2.21
N 0.74 -3.35 -1.27
H 0.34 0.36 0.44
H 1.24 4.05 -3.08
C -0.76 -1.18 1.34
H 1.09 3.56 -0.53
O 1.21 -0.99 -1.12
C -1.55 1.17 3.08
C -0.26 -2.16 0.37
N -0.82 3.20 2.62
N 1.14 2.90 -1.28
N 1.07 1.59 -1.00
C 0.57 -2.13 -0.72
N -0.62 -3.48 0.48
C -0.00 -4.14 -0.52